Enthalpies of homolysis of CB(C)CC1CC1 (calculated, gas phase, 298.15 K, some bonds left out, machine-learned potential, ±0.019 eV):

bond: radicals formed | enthalpy of homolysis (eV)
C-H: CB(C)CC1[CH]C1 + [H] | 4.703
C-H: CB(C)C[C]1CC1 + [H] | 4.563
C-B: C[B]C + [CH2]C1CC1 | 4.259
C-H: [CH2]B(C)CC1CC1 + [H] | 4.171
C-C: [CH2]B(C)C + [CH]1CC1 | 3.943
C-H: CB(C)[CH]C1CC1 + [H] | 3.775